Computed interaction energies (isolated molecules, molecules kept rigid in the shapes that they have in contact, zero with the same shapes far apart, ±0.4 kJ/mol)

C[C@@H](C#N)C=O and O=c1cccc[nH]1, O···H

distance (Å)  energy (kJ/mol)
1.56          -22
1.76          -42
1.96          -47
2.16          -44
2.36          -39
2.66          -31
2.96          -24
3.46          -16
3.96          -11
4.96          -5
5.96          -3
7.96          -1

CN(C)/C=C/N and c1ccoc1, N···C

distance (Å)  energy (kJ/mol)
2.83          -10
3.03          -19
3.23          -21
3.43          -19
3.63          -17
3.93          -14
4.23          -10
4.73          -7
5.23          -4
6.23          -2
7.23          -1
9.23          0

[SiH3]C1C=CC=C1 and Oc1ccccc1, C···H

distance (Å)  energy (kJ/mol)
1.95          -11
2.15          -22
2.35          -25
2.55          -23
2.75          -20
3.05          -16
3.35          -12
3.85          -7
4.35          -4
5.35          -2
6.35          -1
8.35          0